Electron affinities of radicals (computed, isolated molecules, 298.15 K, machine-learned potential, ±0.02 eV):

radical	anion	electron affinity (eV)
C=CCCC(=O)OP([O])(=O)O	C=CCCC(=O)OP(=O)([O-])O	4.785
CC#CCC(=O)OP([O])(=O)O	CC#CCC(=O)OP(=O)([O-])O	4.833
CC(=O)[CH]C(=O)OP(=O)(O)O	CC(=O)[CH-]C(=O)OP(=O)(O)O	3.804
CC(=O)CC(=O)OP([O])(=O)O	CC(=O)CC(=O)OP(=O)([O-])O	5.001
CC(=O)[N]CC(=O)OP(=O)(O)O	CC(=O)[N-]CC(=O)OP(=O)(O)O	4.169
CC(=O)NCC(=O)OP([O])(=O)O	CC(=O)NCC(=O)OP(=O)([O-])O	5.007
[CH2]C(=O)OP(=O)(O)O	[CH2-]C(=O)OP(=O)(O)O	3.162
CC(=O)OP([O])(=O)O	CC(=O)OP(=O)([O-])O	4.736
CCC(=O)OP([O])(=O)O	CCC(=O)OP(=O)([O-])O	4.677
CN(C)CC(=O)OP([O])(=O)O	CN(C)CC(=O)OP(=O)([O-])O	4.122
COC(=O)[CH]C(=O)OP(=O)(O)O	COC(=O)[CH-]C(=O)OP(=O)(O)O	3.922
COC(=O)CC(=O)OP([O])(=O)O	COC(=O)CC(=O)OP(=O)([O-])O	4.956